Geometry of C[S@@](=O)/C=C\CCC#N, C6H9NOS, calculated (isolated molecules, Å, at the energy minimum)

18
C[S@@](=O)/C=C\CCC#N C6H9NOS
C 0.4501 -1.3399 2.1937
C 1.2633 0.4420 0.4121
S 0.2221 0.4066 1.8529
O 0.9587 1.1478 2.9043
H 1.5960 0.8776 -1.5876
C -1.3835 -1.0694 -1.2792
C 0.8593 0.8526 -0.7909
C -1.2226 0.1778 -2.0255
H -2.2059 0.5203 -2.3443
H -0.6392 -0.0326 -2.9219
N -1.4870 -2.0338 -0.6501
H -0.0605 -1.5354 3.1336
H -0.5012 2.1702 -1.7528
H 1.5153 -1.5372 2.2986
H -1.1340 1.4397 -0.2797
H 2.2975 0.1854 0.6147
C -0.5340 1.2513 -1.1675
H 0.0053 -1.9229 1.3895

Rotational constants (GHz): 2.225, 0.946, 0.750